Vibrations, calculated (gas phase, harmonic)

N#CC[C@H]1CC(=O)NC1=O, C6H6N2O2

Frequencies (harmonic, cm-1): 38, 69, 135, 145, 244, 337, 365, 402, 519, 556, 598, 604, 637, 666, 757, 789, 886, 898, 924, 994, 1056, 1110, 1195, 1200, 1240, 1274, 1324, 1338, 1359, 1377, 1389, 1471, 1475, 1809, 1853, 2299, 3072, 3074, 3080, 3126, 3140, 3623
Zero-point energy: 75.0 kcal/mol
Entropy at 298.15 K (vibrations below 60 cm^-1 counted as 60): 391.8 J/(mol K)
Rotational constants (GHz): 1.929, 1.143, 0.928

C/C=C/C[N+](=O)[O-], C4H7NO2

Frequencies (harmonic, cm-1): 30, 74, 147, 208, 268, 319, 464, 486, 654, 721, 810, 916, 941, 990, 996, 1072, 1103, 1164, 1224, 1315, 1337, 1363, 1410, 1421, 1481, 1490, 1500, 1615, 1728, 3040, 3095, 3104, 3128, 3148, 3169, 3182
Zero-point energy: 70.2 kcal/mol
Entropy at 298.15 K (vibrations below 60 cm^-1 counted as 60): 363.8 J/(mol K)
Rotational constants (GHz): 6.495, 1.266, 1.207

C/C=C\C[N+](=O)[O-], C4H7NO2

Frequencies (harmonic, cm-1): 16, 36, 116, 203, 274, 417, 474, 551, 646, 692, 794, 913, 938, 998, 1002, 1029, 1069, 1155, 1228, 1288, 1338, 1400, 1417, 1446, 1483, 1490, 1507, 1615, 1720, 3046, 3106, 3108, 3141, 3160, 3187, 3200
Zero-point energy: 70.3 kcal/mol
Entropy at 298.15 K (vibrations below 60 cm^-1 counted as 60): 364.6 J/(mol K)
Rotational constants (GHz): 5.516, 1.570, 1.354